**Computed bonds broken and formed (isolated molecules, 298.15 K, bond dissociation enthalpies in kJ/mol, machine-learned potential, ±2 kJ/mol)**

1-propanol, CCCO + hydrogen fluoride, F -> OCCCF + hydrogen, [H][H]
Broken: C-H in 1-propanol, CCCO 424.7, F-H in hydrogen fluoride, F 570.3
Formed: C-F in OCCCF 476.1, H-H in hydrogen, [H][H] 435.4
ΔH = 995.0 - 911.5 = 83.5 kJ/mol

C=CCNC=CCN + hydrogen peroxide, OO -> C=CC(O)NC=CCN + water, O
Broken: C-H in C=CCNC=CCN 313.4, O-O in hydrogen peroxide, OO 209.5
Formed: C-O in C=CC(O)NC=CCN 313.3, H-O in water, O 496.4
ΔH = 522.9 - 809.7 = -286.8 kJ/mol

O=C(C=CCF)CCO + bromine, BrBr -> OCBr + O=C(C=CCF)CBr
Broken: C-C in O=C(C=CCF)CCO 346.6, Br-Br in bromine, BrBr 192.5
Formed: C-Br in OCBr 287.5, C-Br in O=C(C=CCF)CBr 259.4
ΔH = 539.1 - 546.9 = -7.8 kJ/mol

C#CCC(=O)Nc1cccc(N)c1 + chloromethane, CCl -> propyne, C#CC + Nc1cccc(NC(=O)CCl)c1
Broken: C-C in C#CCC(=O)Nc1cccc(N)c1 509.6, C-Cl in chloromethane, CCl 349.7
Formed: C-C in propyne, C#CC 528.0, C-Cl in Nc1cccc(NC(=O)CCl)c1 333.9
ΔH = 859.3 - 861.9 = -2.6 kJ/mol